# Electron affinities of radicals (calculated, gas phase, 298.15 K, from a machine-learned potential, ±3 kJ/mol)

radical: anion | electron affinity (kJ/mol)
N#CC(c1ncco1)C1CCCC[N]1: N#CC(c1ncco1)C1CCCC[N-]1 | 151.4
N#C[C](c1ncco1)C1CCCCN1: N#C[C-](c1ncco1)C1CCCCN1 | 226.2
N#CC(F)(F)c1ccnc(CC[O])c1: N#CC(F)(F)c1ccnc(CC[O-])c1 | 242.3
N#C[C](CCO)C(C=O)(c1csnn1)c1ncon1: N#C[C-](CCO)C(C=O)(c1csnn1)c1ncon1 | 253.0
N#CC(O)(NB(O)O)c1cccc(C(Cl)C[O])c1: N#CC(O)(NB(O)O)c1cccc(C(Cl)C[O-])c1 | 266.1
N#CC(O)([N]B(O)O)c1cccc(C(Cl)CO)c1: N#CC(O)([N-]B(O)O)c1cccc(C(Cl)CO)c1 | 327.0
N#CC(C=N[O])=C(OC(=O)c1ccccc1)c1nnn[nH]1: N#CC(C=N[O-])=C(OC(=O)c1ccccc1)c1nnn[nH]1 | 331.2
N#CC1(B([O])O)CCCCC1C(F)F: N#CC1(B([O-])O)CCCCC1C(F)F | 370.5
N#CC1(B([O])O)CO1: N#CC1(B([O-])O)CO1 | 385.3
N#CC([O])(NB(O)O)c1cccc(C(Cl)CO)c1: N#CC([O-])(NB(O)O)c1cccc(C(Cl)CO)c1 | 399.1
N#CC(N)(B([O])O)c1cncnc1: N#CC(N)(B([O-])O)c1cncnc1 | 404.8
N#CC(O)(NB([O])O)c1cccc(C(Cl)CO)c1: N#CC(O)(NB([O-])O)c1cccc(C(Cl)CO)c1 | 424.4
N#CC([O])(c1nnon1)C(F)(F)F: N#CC([O-])(c1nnon1)C(F)(F)F | 437.4
N#CC(C=NO)=C(OC(=O)c1ccccc1)C1=NN=N[N]1: N#CC(C=NO)=C(OC(=O)c1ccccc1)c1nnn[n-]1 | 439.3